Computed effects of one substituent (gas phase, 298.15 K, machine-learned potential, ±0.5 kcal/mol)

Bond dissociation enthalpy:

| substituent | molecule | product | bond dissociation enthalpy (kcal/mol) |
| --- | --- | --- | --- |
| methyl | CCOc1cccc(N(C)C)c1 | CCOc1cc[c]c(N(C)C)c1 + [H] | 112.1 |
| ethynyl | C#CCOc1cccc(N(C)C)c1 | C#CCOc1cc[c]c(N(C)C)c1 + [H] | 112.1 |
| hydroxymethyl | CN(C)c1cccc(OCCO)c1 | CN(C)c1[c]ccc(OCCO)c1 + [H] | 112.2 |
| methoxycarbonyl | COC(=O)COc1cccc(N(C)C)c1 | COC(=O)COc1cc[c]c(N(C)C)c1 + [H] | 112.3 |
| nitro | CN(C)c1cccc(OC[N+](=O)[O-])c1 | CN(C)c1[c]ccc(OC[N+](=O)[O-])c1 + [H] | 112.3 |

Deprotonation enthalpy:

| substituent | molecule | product | deprotonation enthalpy (kcal/mol) |
| --- | --- | --- | --- |
| nitro | C=CCNC(=O)OC[N+](=O)[O-] | C=CCNC(=O)O[CH-][N+](=O)[O-] | 352.7 |
| formyl | C=CCNC(=O)OCC=O | C=CCNC(=O)O[CH-]C=O | 357.3 |
| acetyl | C=CCNC(=O)OCC(C)=O | C=CCNC(=O)O[CH-]C(C)=O | 363.0 |
| methoxycarbonyl | C=CCNC(=O)OCC(=O)OC | C=CCNC(=O)O[CH-]C(=O)OC | 367.5 |
| carbamoyl | C=CCNC(=O)OCC(N)=O | C=CCNC(=O)O[CH-]C(N)=O | 372.9 |

Proton affinity:

| substituent | molecule | product | proton affinity (kcal/mol) |
| --- | --- | --- | --- |
| chloro | N#CCC(O)CCl | N#CCC([OH2+])CCl | 177.8 |
| methyl | CCC(O)CC#N | CCC([OH2+])CC#N | 183.0 |
| mercapto | N#CCC(O)CS | N#CCC([OH2+])CS | 183.7 |
| benzyl | N#CCC(O)CCc1ccccc1 | N#CCC([OH2+])CCc1ccccc1 | 195.4 |
| hydroxymethyl | N#CCC(O)CCO | N#CCC([OH2+])CCO | 198.3 |